# Calculated isomers (isolated molecules, 298.15 K)

## C11H17N5O2 (±1.2 kJ/mol)

isomer,enthalpy above the lowest of these (kJ/mol)
CC(=O)Nc1ncnnc1[C@@H](O)[C@H]1CCCCN1,0.0
CC(=O)Nc1ncnnc1[C@@H](O)[C@@H]1CCCCN1,12.4

## C8H10BrNO (±2 kJ/mol)

isomer,enthalpy above the lowest of these (kJ/mol)
OCC[C@@H](Br)c1ccncc1,28.4
OCc1cccc(NCBr)c1,20.2
OCCNc1cccc(Br)c1,33.4
Cc1ccnc([C@@H](Br)CO)c1,0.0
NCCOc1cccc(Br)c1,51.7
NCc1cccc(OCBr)c1,51.4
OC[C@@H](Br)Cc1ccncc1,18.5
O[C@@H](Br)CCc1ccncc1,9.4

## C3H5NO4 (±0.8 kJ/mol)

isomer,enthalpy above the lowest of these (kJ/mol)
O=C(CO)O/N=C/O,14.1
O=C(CO)O/N=C\O,0.0

## C18H36N2O2Si (±1.4 kJ/mol)

isomer,enthalpy above the lowest of these (kJ/mol)
CO[C@@H]1C[C@@H]2NCC[C@@]2(CO[C@@]2([Si](C)(C)C)CCCNCC2)C1,46.8
CO[C@@H]1C[C@H]2NCC[C@]2(CO[C@@]2([Si](C)(C)C)CCCNCC2)C1,49.1
CO[C@@H]1C[C@@H]2NCC[C@]2(CO[C@@]2([Si](C)(C)C)CCCNCC2)C1,0.0
CO[C@@H]1C[C@@H]2NCC[C@@]2(CO[C@]2([Si](C)(C)C)CCCNCC2)C1,44.9

## C16H26N4S (±1.3 kJ/mol)

isomer,enthalpy above the lowest of these (kJ/mol)
Cc1cncc(N[C@@H](CN[C@@H]2CCNC2)[C@H]2CCCS2)c1,9.8
Cc1cncc(N[C@@H](CN[C@H]2CCNC2)[C@@H]2CCCS2)c1,0.0
Cc1cncc(N[C@@H](CN[C@@H]2CCNC2)[C@@H]2CCCS2)c1,3.2
Cc1cncc(N[C@@H](CN[C@H]2CCNC2)[C@H]2CCCS2)c1,10.4

## C11H12N2O (±1 kJ/mol)

isomer,enthalpy above the lowest of these (kJ/mol)
N#C[C@@](N)(C[C@H]1CO1)c1ccccc1,0.0
N#C[C@@](N)(C[C@@H]1CO1)c1ccccc1,3.6